# Calculated conformers (gas phase, atoms numbered as in the SMILES, hydrogens last, machine-learned potential, ±0.1 kcal/mol)

## O=C(O)c1noc2nc(Cl)ncc12

conformer: shape | relative energy (kcal/mol)
- 1: O1-C2-O3-H14 0°; O1-C2-C4-N5 178° | 0.00
- 2: O1-C2-O3-H14 -180°; O1-C2-C4-N5 180°; hydrogen bond O3-H···N5 2.17 Å | 0.26
- 3: O1-C2-O3-H14 0°; O1-C2-C4-N5 1° | 1.54

## O=C(O)c1nonc1N[C@H]1CS[C@H]2CCCC[C@H]12

- 1: O1-C2-O3-H19 0°; O1-C2-C4-N5 -175°; N7-C8-N9-C10 14°; C8-N9-C10-C11 73°; S12 on C13 equatorial; C10 on C18 equatorial; hydrogen bond N9-H···O1 2.22 Å | 0.00
- 2: O1-C2-O3-H19 -180°; O1-C2-C4-N5 177°; N7-C8-N9-C10 -11°; C8-N9-C10-C11 149°; S12 on C13 equatorial; C10 on C18 equatorial; hydrogen bond O3-H···N5 2.24 Å; hydrogen bond N9-H···O1 2.25 Å | 0.28
- 3: O1-C2-O3-H19 0°; O1-C2-C4-N5 -6°; N7-C8-N9-C10 -16°; C8-N9-C10-C11 152°; S12 on C13 equatorial; C10 on C18 equatorial | 2.96
- 4: O1-C2-O3-H19 0°; O1-C2-C4-N5 -175°; N7-C8-N9-C10 14°; C8-N9-C10-C11 73°; hydrogen bond N9-H···O1 2.21 Å | 5.73
- 5: O1-C2-O3-H19 0°; O1-C2-C4-N5 176°; N7-C8-N9-C10 -14°; C8-N9-C10-C11 148°; hydrogen bond N9-H···O1 2.19 Å | 6.04